**Computed geometry (isolated molecules, Å, at the energy minimum)**

25
C10H11N2OP
H 3.216 -0.616 0.806
C -1.182 -0.893 1.032
C -2.058 -0.637 -0.027
P 2.104 1.482 0.251
H -4.039 -3.089 2.036
H 3.260 2.706 -1.448
H -0.133 1.564 -1.759
N 1.598 -0.784 3.100
C 0.488 0.633 0.078
C 0.909 -0.543 2.201
C -0.404 0.881 -0.968
H 2.098 1.611 -2.217
H 1.554 3.131 -1.463
H 2.983 -0.476 -0.954
H -2.310 0.478 -1.842
C 2.251 2.298 -1.384
C -3.388 -1.228 -0.202
H 4.250 0.459 -0.130
C 3.238 0.064 -0.043
O -3.399 -2.491 1.643
C 0.058 -0.259 1.078
H -1.455 -1.573 1.820
H -3.930 -0.913 -1.087
C -1.644 0.262 -1.016
N -4.064 -2.064 0.495
SMILES: CP(C)c1ccc(/C=N\O)cc1C#N